# Calculated conformers (gas phase, atoms numbered as in the SMILES, hydrogens last, ±0.1 kcal/mol)

## Fc1cccc(/N=C/[C@]2(Br)COCS2)n1

conformer	shape	energy above the lowest (kcal/mol)
1	C5-C6-N7-C8 169°; N7-C8-C9-Br10 113°	0.00
2	C5-C6-N7-C8 -163°; N7-C8-C9-Br10 115°	0.04
3	C5-C6-N7-C8 163°; N7-C8-C9-Br10 110°	0.06

## Fc1cccc(/N=C/[C@H]2O[C@H]3CC[C@@H]23)c1

conformer	shape	energy above the lowest (kcal/mol)
1	C5-C6-N7-C8 141°; N7-C8-C9-O10 154°	0.00
2	C5-C6-N7-C8 45°; N7-C8-C9-O10 142°	0.06
3	C5-C6-N7-C8 -136°; N7-C8-C9-O10 150°	0.11
4	C5-C6-N7-C8 138°; N7-C8-C9-O10 -153°	0.35

## Fc1cccc(/N=C/[C@H]2O[C@@H]3CC[C@H]23)c1

conformer	shape	energy above the lowest (kcal/mol)
1	C5-C6-N7-C8 -47°; N7-C8-C9-O10 -132°	0.00
2	C5-C6-N7-C8 48°; N7-C8-C9-O10 141°	0.18
3	C5-C6-N7-C8 -136°; N7-C8-C9-O10 -130°	0.22

## Fc1cccc(OC[C@]23CCCCC[C@H]2CCC3)c1

conformer	shape	energy above the lowest (kcal/mol)
1	C5-C6-O7-C8 1°; C6-O7-C8-C9 -180°; O7-C8-C9-C10 -51°	0.00
2	C5-C6-O7-C8 0°; C6-O7-C8-C9 -179°; O7-C8-C9-C10 69°	1.22
3	C5-C6-O7-C8 178°; C6-O7-C8-C9 -180°; O7-C8-C9-C10 -172°	1.39
4	C5-C6-O7-C8 167°; C6-O7-C8-C9 115°; O7-C8-C9-C10 79°	3.38
5	C5-C6-O7-C8 180°; C6-O7-C8-C9 107°; O7-C8-C9-C10 -174°	3.97